Enthalpies of homolysis, calculated (isolated molecules, 298.15 K, ±0.02 eV)

CC(=O)OC1CCC(C(F)(F)F)CC1

bond	radicals formed	enthalpy of homolysis (eV)
C-F	CC(=O)OC1CCC([C](F)F)CC1 + fluorine atom, [F]	5.540
C-O	acetyl radical, C[C]=O + [O]C1CCC(C(F)(F)F)CC1	4.380
C-C	CC(=O)OC1CC[CH]CC1 + F[C](F)F	4.373
C-H	CC(=O)OC1[CH]CC(C(F)(F)F)CC1 + hydrogen atom, [H]	4.343
C-H	CC(=O)OC1C[CH]C(C(F)(F)F)CC1 + hydrogen atom, [H]	4.340
C-H	CC(=O)OC1CC[C](C(F)(F)F)CC1 + hydrogen atom, [H]	4.333
C-H	CC(=O)O[C]1CCC(C(F)(F)F)CC1 + hydrogen atom, [H]	4.322
C-H	[CH2]C(=O)OC1CCC(C(F)(F)F)CC1 + hydrogen atom, [H]	4.272
C-C	methyl radical, [CH3] + O=[C]OC1CCC(C(F)(F)F)CC1	4.082
C-O	CC([O])=O + FC(F)(F)C1CC[CH]CC1	3.932

CC(=O)OC1CCC(F)CC1

bond	radicals formed	enthalpy of homolysis (eV)
C-F	CC(=O)OC1CC[CH]CC1 + fluorine atom, [F]	5.006
C-O	acetyl radical, C[C]=O + [O]C1CCC(F)CC1	4.361
C-H	CC(=O)OC1C[CH]C(F)CC1 + hydrogen atom, [H]	4.348
C-H	CC(=O)OC1[CH]CC(F)CC1 + hydrogen atom, [H]	4.343
C-H	CC(=O)O[C]1CCC(F)CC1 + hydrogen atom, [H]	4.316
C-H	CC(=O)OC1CC[C](F)CC1 + hydrogen atom, [H]	4.278
C-H	[CH2]C(=O)OC1CCC(F)CC1 + hydrogen atom, [H]	4.271
C-C	methyl radical, [CH3] + O=[C]OC1CCC(F)CC1	4.053
C-O	CC([O])=O + FC1CC[CH]CC1	3.941

CC(=O)OC1CCC([N+](=O)[O-])CC1

bond	radicals formed	enthalpy of homolysis (eV)
C-O	acetyl radical, C[C]=O + [O]C1CCC([N+](=O)[O-])CC1	4.392
C-H	CC(=O)OC1[CH]CC([N+](=O)[O-])CC1 + hydrogen atom, [H]	4.340
C-H	CC(=O)O[C]1CCC([N+](=O)[O-])CC1 + hydrogen atom, [H]	4.330
C-H	CC(=O)OC1C[CH]C([N+](=O)[O-])CC1 + hydrogen atom, [H]	4.322
C-H	[CH2]C(=O)OC1CCC([N+](=O)[O-])CC1 + hydrogen atom, [H]	4.272
C-C	methyl radical, [CH3] + O=[C]OC1CCC([N+](=O)[O-])CC1	4.098
C-H	CC(=O)OC1CC[C]([N+](=O)[O-])CC1 + hydrogen atom, [H]	4.090
C-O	CC([O])=O + O=[N+]([O-])C1CC[CH]CC1	3.925
C-N	CC(=O)OC1CC[CH]CC1 + O=[N+][O-]	2.715

CC(C)(C)C1CCC(Cl)CC1

bond	radicals formed	enthalpy of homolysis (eV)
C-H	[CH2]C(C)(C)C1CCC(Cl)CC1 + hydrogen atom, [H]	4.406
C-H	CC(C)(C)C1[CH]CC(Cl)CC1 + hydrogen atom, [H]	4.265
C-H	CC(C)(C)C1C[CH]C(Cl)CC1 + hydrogen atom, [H]	4.252
C-H	CC(C)(C)[C]1CCC(Cl)CC1 + hydrogen atom, [H]	4.233
C-H	CC(C)(C)C1CC[C](Cl)CC1 + hydrogen atom, [H]	4.192
C-Cl	CC(C)(C)C1CC[CH]CC1 + chlorine atom, [Cl]	3.752
C-C	methyl radical, [CH3] + C[C](C)C1CCC(Cl)CC1	3.713
C-C	tert-butyl radical, C[C](C)C + ClC1CC[CH]CC1	3.620

CC(C)C1CCC(C2CC2)CC1

bond	radicals formed	enthalpy of homolysis (eV)
C-H	CC(C)C1CCC(C2[CH]C2)CC1 + hydrogen atom, [H]	4.714
C-H	CC(C)C1CCC([C]2CC2)CC1 + hydrogen atom, [H]	4.617
C-H	[CH2]C(C)C1CCC(C2CC2)CC1 + hydrogen atom, [H]	4.389
C-H	CC(C)C1C[CH]C(C2CC2)CC1 + hydrogen atom, [H]	4.296
C-H	CC(C)C1[CH]CC(C2CC2)CC1 + hydrogen atom, [H]	4.274
C-C	CC(C)C1CC[CH]CC1 + [CH]1CC1	4.269
C-H	CC(C)[C]1CCC(C2CC2)CC1 + hydrogen atom, [H]	4.204
C-H	CC(C)C1CC[C](C2CC2)CC1 + hydrogen atom, [H]	4.182
C-H	C[C](C)C1CCC(C2CC2)CC1 + hydrogen atom, [H]	4.177
C-C	methyl radical, [CH3] + C[CH]C1CCC(C2CC2)CC1	3.768
C-C	isopropyl radical, C[CH]C + [CH]1CCC(C2CC2)CC1	3.709

CC(C)C1CCC(C=O)CC1

bond	radicals formed	enthalpy of homolysis (eV)
C-H	[CH2]C(C)C1CCC(C=O)CC1 + hydrogen atom, [H]	4.392
C-H	CC(C)C1C[CH]C(C=O)CC1 + hydrogen atom, [H]	4.299
C-H	CC(C)C1[CH]CC(C=O)CC1 + hydrogen atom, [H]	4.292
C-H	CC(C)[C]1CCC(C=O)CC1 + hydrogen atom, [H]	4.206
C-H	C[C](C)C1CCC(C=O)CC1 + hydrogen atom, [H]	4.180
C-H	CC(C)C1CCC([C]=O)CC1 + hydrogen atom, [H]	3.863
C-C	methyl radical, [CH3] + C[CH]C1CCC(C=O)CC1	3.770
C-H	CC(C)C1CC[C](C=O)CC1 + hydrogen atom, [H]	3.759
C-C	isopropyl radical, C[CH]C + O=CC1CC[CH]CC1	3.711
C-C	CC(C)C1CC[CH]CC1 + formyl radical, [CH]=O	3.598

CC(C)C1CCC(Cc2ccccc2)CC1

bond	radicals formed	enthalpy of homolysis (eV)
C-H	CC(C)C1CCC(Cc2cc[c]cc2)CC1 + hydrogen atom, [H]	4.893
C-H	CC(C)C1CCC(Cc2c[c]ccc2)CC1 + hydrogen atom, [H]	4.873
C-H	CC(C)C1CCC(Cc2[c]cccc2)CC1 + hydrogen atom, [H]	4.869
C-C	[CH2]C1CCC(C(C)C)CC1 + phenyl radical, [c]1ccccc1	4.483
C-H	[CH2]C(C)C1CCC(Cc2ccccc2)CC1 + hydrogen atom, [H]	4.397
C-H	CC(C)C1C[CH]C(Cc2ccccc2)CC1 + hydrogen atom, [H]	4.298
C-H	CC(C)C1[CH]CC(Cc2ccccc2)CC1 + hydrogen atom, [H]	4.273
C-H	CC(C)C1CC[C](Cc2ccccc2)CC1 + hydrogen atom, [H]	4.238
C-H	CC(C)[C]1CCC(Cc2ccccc2)CC1 + hydrogen atom, [H]	4.204
C-H	C[C](C)C1CCC(Cc2ccccc2)CC1 + hydrogen atom, [H]	4.176
C-H	CC(C)C1CCC([CH]c2ccccc2)CC1 + hydrogen atom, [H]	3.833
C-C	methyl radical, [CH3] + C[CH]C1CCC(Cc2ccccc2)CC1	3.768
C-C	isopropyl radical, C[CH]C + [CH]1CCC(Cc2ccccc2)CC1	3.710
C-C	CC(C)C1CC[CH]CC1 + benzyl radical, [CH2]c1ccccc1	3.364